**Calculated geometry (isolated molecules, Å, at the energy minimum)**

52
C19H29N2OP
C -2.2696 -1.0679 -0.8639
O -0.3260 0.1337 0.0292
H -2.4127 -4.3806 -5.6847
H 3.3297 1.8828 3.0708
H 4.0534 -1.3819 2.9641
C -1.0509 0.7708 1.0862
H -0.2252 -1.0150 3.7820
H 1.8165 -0.8536 -1.0095
H 2.4176 -1.9490 3.2831
N -1.3763 2.8149 -0.2497
H -0.9708 2.3942 -1.0775
C -1.8880 -3.7512 -4.9820
C 3.5072 1.4371 2.0888
H 1.1520 1.4346 -1.5441
H 0.1669 4.1939 -0.1297
H 2.5847 1.0288 -2.4818
C -2.7666 -1.8947 -1.8694
H 3.3633 2.1847 1.3120
C 3.0354 -1.0580 3.1792
H -0.5879 2.0829 2.6517
H -2.0846 0.2579 2.8919
C -0.1229 -0.6941 2.7470
H 4.5454 1.1066 2.0457
H 1.3622 3.0372 1.5546
C -0.9370 -0.6675 -0.8891
C -0.0913 -1.1054 -1.9293
P 2.4259 -0.0217 1.7819
H -2.8040 1.3153 -0.1124
H -3.8065 -2.1938 -1.8364
C 0.0013 1.5628 1.8748
H -0.8292 4.0063 1.3292
C -0.3349 3.4681 0.5070
C 1.5284 0.7983 -2.3433
H -0.8355 -3.5834 -5.1625
H 3.0312 -0.5115 4.1251
H 1.1276 0.8975 3.5911
H -2.9339 -0.7520 -0.0770
N 0.6689 2.5254 1.0214
C -0.6194 -1.9301 -2.9085
H 1.0054 1.0372 -3.2701
C 0.8501 0.5128 2.6048
H -2.5724 2.2510 1.3601
H 1.8612 -1.2996 -2.7133
H 0.2528 -1.5464 2.1775
C -1.9588 -2.3429 -2.9078
C -2.0535 1.7771 0.5228
C -2.5301 -3.2134 -3.9397
H 0.0422 -2.2605 -3.6993
C 1.3496 -0.6757 -1.9787
H -2.0355 -1.0863 1.7538
C -1.4686 -0.2470 2.1451
H -3.5868 -3.4287 -3.8211

Structure: C=Cc1ccc(O[C@@]23CC[C@@H](P(C)C)[C@H]2NCNC3)c(CC)c1

27
C11H12N3P
N -1.0480 1.5459 1.4642
C -1.7712 2.9984 -0.1377
H -2.2389 3.9562 -0.3161
C -0.0209 -0.5079 0.8205
P 0.1068 -0.9509 2.5925
C -0.6717 -0.2300 -4.3783
C -0.6428 0.7251 0.4597
C 1.3464 0.2850 3.1561
H 0.8810 1.2657 3.2021
H 0.8367 -2.2744 -0.0156
C 0.1588 -0.9672 -1.5713
H -0.8561 1.6611 -3.4984
H 2.1125 -2.2234 1.8921
N -1.6144 2.6801 1.1747
H 1.5100 -2.6691 3.4978
C -0.4394 0.2150 -1.9441
C -0.6633 0.6095 -3.3383
H 0.6807 -3.2682 2.0692
H 2.2145 0.3172 2.4975
H -0.8346 0.1394 -5.3795
H 0.5087 -1.6458 -2.3378
C 1.2136 -2.4124 2.4809
C -0.8413 1.0904 -0.8911
N -1.4244 2.2777 -1.1762
C 0.3600 -1.3262 -0.2185
H -0.5328 -1.2963 -4.2626
H 1.6702 0.0050 4.1584

Structure: C=Cc1ccc(P(C)C)c2nncnc12

35
C12H17N3O2S
C 0.2614 0.1535 3.5414
O 0.1918 -2.4394 -0.3204
C -2.2948 1.1406 -2.6613
C -0.7762 0.5785 -0.8087
H 3.8559 -1.3947 2.1061
H -1.8420 -0.0039 2.7927
H -2.9035 1.8874 -3.1696
H 0.8903 -0.1016 -3.6239
C 0.5383 0.3676 -1.5274
O -2.0625 -2.5966 0.7199
H -2.9316 0.3043 -2.3834
N 1.1125 -1.0957 1.9220
C 2.7876 -0.2632 3.5523
S -0.9252 -1.8308 0.3343
C -1.1215 0.6827 -3.5898
C 0.0490 -0.1134 -2.9299
C -0.2381 -1.0318 1.7154
N -1.4661 1.6366 -0.0417
H -2.4717 -0.4622 -0.3374
H 1.0751 1.3137 -1.5894
H 2.8745 0.3230 4.4579
H -1.5124 0.0807 -4.4102
C 3.8864 -0.7988 3.0088
H -0.7090 1.5885 -4.0417
H 1.7242 -1.6482 1.3459
H -0.2514 -1.1535 -2.8191
C -1.4708 1.6636 -1.5222
H 1.1962 -0.3800 -1.0902
N -1.5266 -0.6570 -0.6473
C -0.7994 -0.2525 2.7041
C 1.4378 -0.3863 3.0403
H 0.1908 0.7722 4.4195
H -0.7655 2.3961 -1.9040
H 4.8540 -0.6542 3.4635
H -0.8576 2.3749 0.2933

Structure: C=Cc1ccc(S(=O)(=O)N[C@@]23CCCC[C@H]2N3)[nH]1